Enthalpies of homolysis, calculated (isolated molecules, 298.15 K, ±0.4 kcal/mol)

OCCCCS

bond: radicals formed | enthalpy of homolysis (kcal/mol)
C-O: [OH] (hydroxyl radical) + [CH2]CCCS | 94.0
C-C: [CH2]O + [CH2]CCS | 86.2
C-C: [CH2]CO + [CH2]CS | 88.5
C-C: [CH2]CCO + [CH2]S | 83.3
C-S: [CH2]CCCO + [SH] (sulfanyl radical) | 74.9
O-H: [O]CCCCS + [H] (hydrogen atom) | 104.5
C-H: O[CH]CCCS + [H] (hydrogen atom) | 93.9
C-H: OC[CH]CCS + [H] (hydrogen atom) | 99.3
C-H: OCC[CH]CS + [H] (hydrogen atom) | 97.7
C-H: OCCC[CH]S + [H] (hydrogen atom) | 93.5
S-H: OCCCC[S] + [H] (hydrogen atom) | 86.8

Fc1cnsc1

C-F: [F] (fluorine atom) + [c]1cnsc1 | 124.5
C-H: Fc1[c]nsc1 + [H] (hydrogen atom) | 112.2
C-H: Fc1[c]snc1 + [H] (hydrogen atom) | 118.9

CCC(O)[Si](C)(C)C

C-C: [CH3] (methyl radical) + [CH2]C(O)[Si](C)(C)C | 86.4
C-C: [CH2]C (ethyl radical) + C[Si](C)(C)[CH]O | 79.7
C-O: CC[CH][Si](C)(C)C + [OH] (hydroxyl radical) | 89.1
C-Si: CC[CH]O + C[Si](C)C | 81.8
C-Si: CCC(O)[Si](C)C + [CH3] (methyl radical) | 92.9
C-H: [CH2]CC(O)[Si](C)(C)C + [H] (hydrogen atom) | 100.6
C-H: C[CH]C(O)[Si](C)(C)C + [H] (hydrogen atom) | 96.1
C-H: CC[C](O)[Si](C)(C)C + [H] (hydrogen atom) | 88.4
O-H: CCC([O])[Si](C)(C)C + [H] (hydrogen atom) | 93.9
C-H: [CH2][Si](C)(C)C(O)CC + [H] (hydrogen atom) | 101.3

CC(=O)CC=CC=CN

C-C: [CH3] (methyl radical) + NC=CC=CC[C]=O | 84.6
C-C: C[C]=O (acetyl radical) + [CH2]C=CC=CN | 62.4
C-C: [CH2]C(C)=O + [CH]=CC=CN | 96.2
C-C: [CH]=CCC(C)=O + [CH]=CN | 118.8
C-N: [CH]=CC=CCC(C)=O + [NH2] (amino radical) | 103.9
C-H: [CH2]C(=O)CC=CC=CN + [H] (hydrogen atom) | 96.4
C-H: CC(=O)[CH]C=CC=CN + [H] (hydrogen atom) | 74.2
C-H: CC(=O)C[C]=CC=CN + [H] (hydrogen atom) | 110.2
C-H: CC(=O)CC=[C]C=CN + [H] (hydrogen atom) | 97.9
C-H: CC(=O)CC=C[C]=CN + [H] (hydrogen atom) | 105.7
C-H: CC(=O)CC=CC=[C]N + [H] (hydrogen atom) | 107.9
N-H: CC(=O)CC=CC=C[NH] + [H] (hydrogen atom) | 82.6

CC(=O)OCCCl

C-C: [CH3] (methyl radical) + O=[C]OCCCl | 95.0
C-O: C[C]=O (acetyl radical) + [O]CCCl | 99.6
C-O: CC([O])=O + [CH2]CCl | 87.7
C-C: [CH2]OC(C)=O + [CH2]Cl | 87.5
C-Cl: [CH2]COC(C)=O + [Cl] (chlorine atom) | 84.7
C-H: [CH2]C(=O)OCCCl + [H] (hydrogen atom) | 98.6
C-H: CC(=O)O[CH]CCl + [H] (hydrogen atom) | 96.4
C-H: CC(=O)OC[CH]Cl + [H] (hydrogen atom) | 97.6

N=C=NCCCO

C-N: [N]=C=N + [CH2]CCO | 76.0
C-C: [CH2]N=C=N + [CH2]CO | 84.0
C-C: [CH2]CN=C=N + [CH2]O | 88.6
C-O: [CH2]CCN=C=N + [OH] (hydroxyl radical) | 95.1
N-H: [N]=C=NCCCO + [H] (hydrogen atom) | 88.6
C-H: N=C=N[CH]CCO + [H] (hydrogen atom) | 93.0
C-H: N=C=NC[CH]CO + [H] (hydrogen atom) | 100.4
C-H: N=C=NCC[CH]O + [H] (hydrogen atom) | 95.4
O-H: N=C=NCCC[O] + [H] (hydrogen atom) | 105.5

NCC(CO)CCCl

C-N: [NH2] (amino radical) + [CH2]C(CO)CCCl | 87.1
C-C: [CH2]N + OC[CH]CCCl | 83.5
C-C: NC[CH]CCCl + [CH2]O | 87.4
C-O: [CH2]C(CN)CCCl + [OH] (hydroxyl radical) | 95.6
C-C: NC[CH]CO + [CH2]CCl | 89.2
C-C: [CH2]C(CN)CO + [CH2]Cl | 87.9
C-Cl: [CH2]CC(CN)CO + [Cl] (chlorine atom) | 84.5
N-H: [NH]CC(CO)CCCl + [H] (hydrogen atom) | 100.6
C-H: N[CH]C(CO)CCCl + [H] (hydrogen atom) | 93.3
C-H: NC[C](CO)CCCl + [H] (hydrogen atom) | 98.0
C-H: NCC([CH]O)CCCl + [H] (hydrogen atom) | 93.2
O-H: NCC(C[O])CCCl + [H] (hydrogen atom) | 107.0
C-H: NCC([CH]CCl)CO + [H] (hydrogen atom) | 96.2
C-H: NCC(CO)C[CH]Cl + [H] (hydrogen atom) | 96.5

FC(F)c1nnsn1

C-F: [F] (fluorine atom) + F[CH]c1nnsn1 | 106.8
C-C: F[CH]F + [c]1nnsn1 | 106.1
C-H: F[C](F)c1nnsn1 + [H] (hydrogen atom) | 95.8